**Geometry, computed (gas phase, Å, at the energy minimum)**

39
C10H24NO2PSi
H 2.0952 2.3126 2.5911
C -1.1292 2.3858 0.2834
C 1.5688 2.4996 1.6531
C 0.6619 -0.5051 -0.2732
H 1.7046 -0.2470 -0.4588
P -0.3713 -2.2596 -2.2009
C 0.2222 -0.2497 1.1773
C -0.9442 1.7052 3.2533
H -1.7541 3.1362 0.7703
H -0.9421 4.5272 -1.7413
C -1.0126 -1.1526 1.2920
Si -0.0634 1.5507 1.6187
H 1.3103 -2.5730 -0.4847
H -0.4160 1.1591 4.0362
H -1.4398 -3.0128 0.2206
H -1.9608 1.3132 3.1997
N -0.2901 3.0808 -0.6912
H 0.8423 -4.3984 -2.1498
H 0.8679 4.0539 0.7537
C -0.5842 -2.4472 0.5940
O 1.3373 3.9115 1.5867
H 0.0479 0.1013 -0.9511
H -0.8510 -4.5808 -1.6480
H -1.3343 -1.3151 2.3203
H -0.9989 2.7527 3.5515
H 0.2724 2.3915 -1.1798
C 1.0456 -1.7468 -3.2531
H -0.4610 -4.3942 -3.3552
H -1.8501 -0.7037 0.7495
O -1.1399 3.5882 -1.7407
H 1.1810 -0.6673 -3.1964
H 0.9947 -0.6500 1.8470
C -0.1833 -4.0815 -2.3490
H 2.2485 2.1766 0.8542
H -0.0552 -3.0874 1.3009
H 0.8344 -2.0011 -4.2912
C 0.3777 -2.0047 -0.5366
H 1.9720 -2.2386 -2.9498
H -1.8032 1.6705 -0.2026
SMILES: CP(C)[C@@H]1CC[C@H]([Si@@](C)(CO)CNO)C1